**Conformers (calculated, isolated molecules, atoms numbered as in the SMILES, hydrogens last, ±0.1 kcal/mol)**

O=C(O)[C@H](Cc1cccs1)B(O)O

| conformer | shape | ΔE (kcal/mol) |
| --- | --- | --- |
| 1 | O1-C2-O3-H14 -1°; O1-C2-C4-C5 137°; C2-C4-C5-C6 -61°; C4-C5-C6-C7 99°; C2-C4-B11-O12 174°; hydrogen bond O13-H···O1 1.88 Å | 0.00 |
| 2 | O1-C2-O3-H14 1°; O1-C2-C4-C5 66°; C2-C4-C5-C6 -174°; C4-C5-C6-C7 100°; C2-C4-B11-O12 -141°; hydrogen bond O13-H···O1 2.04 Å | 1.85 |
| 3 | O1-C2-O3-H14 1°; O1-C2-C4-C5 -164°; C2-C4-C5-C6 65°; C4-C5-C6-C7 -109°; C2-C4-B11-O12 -39°; hydrogen bond O12-H···O1 2.09 Å | 4.60 |
| 4 | O1-C2-O3-H14 -1°; O1-C2-C4-C5 -134°; C2-C4-C5-C6 60°; C4-C5-C6-C7 -99°; C2-C4-B11-O12 168° | 7.43 |

O=C(O)[C@H](Cc1ccncc1)C1CC1

| conformer | shape | ΔE (kcal/mol) |
| --- | --- | --- |
| 1 | O1-C2-O3-H15 1°; O1-C2-C4-C5 40°; C2-C4-C5-C6 65°; C4-C5-C6-C7 -96°; C2-C4-C12-C13 -82° | 0.00 |
| 2 | O1-C2-O3-H15 -1°; O1-C2-C4-C5 -131°; C2-C4-C5-C6 60°; C4-C5-C6-C7 75°; C2-C4-C12-C13 -148° | 1.04 |
| 3 | O1-C2-O3-H15 -1°; O1-C2-C4-C5 43°; C2-C4-C5-C6 64°; C4-C5-C6-C7 81°; C2-C4-C12-C13 45° | 1.04 |
| 4 | O1-C2-O3-H15 -1°; O1-C2-C4-C5 88°; C2-C4-C5-C6 174°; C4-C5-C6-C7 -77°; C2-C4-C12-C13 -83° | 1.05 |
| 5 | O1-C2-O3-H15 0°; O1-C2-C4-C5 -40°; C2-C4-C5-C6 -69°; C4-C5-C6-C7 -89°; C2-C4-C12-C13 -158° | 1.36 |

O=C(O)[C@H](Cc1ccncc1)C1CCC1

| conformer | shape | ΔE (kcal/mol) |
| --- | --- | --- |
| 1 | O1-C2-O3-H16 0°; O1-C2-C4-C5 40°; C2-C4-C5-C6 65°; C4-C5-C6-C7 82°; C2-C4-C12-C13 -172° | 0.00 |
| 2 | O1-C2-O3-H16 0°; O1-C2-C4-C5 117°; C2-C4-C5-C6 -61°; C4-C5-C6-C7 86°; C2-C4-C12-C13 -171° | 0.99 |
| 3 | O1-C2-O3-H16 0°; O1-C2-C4-C5 -133°; C2-C4-C5-C6 60°; C4-C5-C6-C7 -103°; C2-C4-C12-C13 -62° | 1.09 |
| 4 | O1-C2-O3-H16 1°; O1-C2-C4-C5 41°; C2-C4-C5-C6 175°; C4-C5-C6-C7 -74°; C2-C4-C12-C13 -48° | 1.18 |

O=C(O)[C@H](Cl)CC(F)(F)F

| conformer | shape | ΔE (kcal/mol) |
| --- | --- | --- |
| 1 | O1-C2-O3-H11 0°; O1-C2-C4-Cl5 -107°; C2-C4-C6-C7 -69°; C4-C6-C7-F8 -60° | 0.00 |
| 2 | O1-C2-O3-H11 -2°; O1-C2-C4-Cl5 108°; C2-C4-C6-C7 -165°; C4-C6-C7-F8 -67° | 0.20 |
| 3 | O1-C2-O3-H11 2°; O1-C2-C4-Cl5 -108°; C2-C4-C6-C7 -164°; C4-C6-C7-F8 54° | 1.12 |
| 4 | O1-C2-O3-H11 1°; O1-C2-C4-Cl5 20°; C2-C4-C6-C7 -165°; C4-C6-C7-F8 51° | 1.45 |
| 5 | O1-C2-O3-H11 2°; O1-C2-C4-Cl5 1°; C2-C4-C6-C7 60°; C4-C6-C7-F8 -168° | 2.19 |

O=C(O)[C@H](Cl)CCl

| conformer | shape | ΔE (kcal/mol) |
| --- | --- | --- |
| 1 | O1-C2-O3-H8 -1°; O1-C2-C4-Cl5 87°; C2-C4-C6-Cl7 -69° | 0.00 |
| 2 | O1-C2-O3-H8 0°; O1-C2-C4-Cl5 -104°; C2-C4-C6-Cl7 -61° | 0.44 |
| 3 | O1-C2-O3-H8 -3°; O1-C2-C4-Cl5 106°; C2-C4-C6-Cl7 -173° | 1.32 |
| 4 | O1-C2-O3-H8 2°; O1-C2-C4-Cl5 -107°; C2-C4-C6-Cl7 -172° | 2.04 |
| 5 | O1-C2-O3-H8 2°; O1-C2-C4-Cl5 0°; C2-C4-C6-Cl7 57° | 2.10 |

O=C(O)[C@H](F)CF

| conformer | shape | ΔE (kcal/mol) |
| --- | --- | --- |
| 1 | O1-C2-O3-H8 -179°; O1-C2-C4-F5 -176°; C2-C4-C6-F7 57° | 0.00 |
| 2 | O1-C2-O3-H8 -1°; O1-C2-C4-F5 -178°; C2-C4-C6-F7 56° | 0.04 |
| 3 | O1-C2-O3-H8 1°; O1-C2-C4-F5 0°; C2-C4-C6-F7 50° | 0.34 |
| 4 | O1-C2-O3-H8 2°; O1-C2-C4-F5 44°; C2-C4-C6-F7 -62° | 1.65 |